Relaxed molecules: computed positions (bohr); atoms in the order of the SMILES, hydrogens last

atom x y z
C1 -8.306 -1.701 -4.550
O2 -5.813 -2.126 -5.416
C3 -3.971 -2.277 -3.637
C4 -1.525 -2.657 -4.548
C5 0.479 -2.831 -2.878
C6 0.093 -2.646 -0.271
C7 2.320 -2.771 1.517
C8 3.550 -0.210 1.571
O9 5.478 0.309 0.444
C10 2.182 1.853 3.105
O11 0.664 1.232 4.692
C12 2.866 4.569 2.567
C13 5.050 5.498 4.220
N14 7.292 4.353 3.772
O15 4.744 7.126 5.806
C16 -2.347 -2.256 0.611
C17 -4.388 -2.077 -1.048
H18 -8.440 0.082 -3.522
H19 -9.481 -1.613 -6.226
H20 -8.948 -3.242 -3.339
H21 -1.241 -2.812 -6.564
H22 2.371 -3.119 -3.602
H23 3.717 -4.134 0.870
H24 1.681 -3.257 3.411
H25 1.241 5.735 3.019
H26 3.384 4.772 0.584
H27 7.479 3.108 2.349
H28 8.808 4.955 4.739
H29 -2.673 -2.073 2.620
H30 -6.259 -1.784 -0.295

Bonds of each atom but hydrogen, with their lengths:
C1: O2 2.673, H18 2.062, H19 2.049, H20 2.062
O2: C1 2.673, C3 2.565
C3: O2 2.565, C4 2.638, C17 2.630
C4: C3 2.638, C5 2.614, H21 2.042
C5: C4 2.614, C6 2.642, H22 2.046
C6: C5 2.642, C7 2.859, C16 2.624
C7: C6 2.859, C8 2.842, H23 2.056, H24 2.057
C8: C7 2.842, O9 2.293, C10 2.912
O9: C8 2.293
C10: C8 2.912, O11 2.282, C12 2.852
O11: C10 2.282
C12: C10 2.852, C13 2.892, H25 2.050, H26 2.060
C13: C12 2.892, N14 2.557, O15 2.293
N14: C13 2.557, H27 1.900, H28 1.896
O15: C13 2.293
C16: C6 2.624, C17 2.636, H29 2.043
C17: C3 2.630, C16 2.636, H30 2.038

Double bonds: C8=O9, C10=O11, C13=O15
Aromatic bonds: C3:C4, C3:C17, C4:C5, C5:C6, C6:C16, C16:C17

SMILES: COc1ccc(CC(=O)C(=O)CC(N)=O)cc1

atom x y z
C1 5.975 7.237 -1.445
C2 3.745 5.467 -1.369
O3 1.728 6.013 -2.296
C4 4.192 2.951 -0.052
C5 1.834 1.396 0.216
C6 1.635 -0.795 -1.045
C7 -0.564 -2.487 -1.178
C8 -3.039 -1.571 -1.320
C9 -5.073 -3.213 -1.487
C10 -4.610 -5.792 -1.517
N11 -6.751 -7.542 -1.691
O12 -6.285 -9.805 -1.751
O13 -8.875 -6.633 -1.765
C14 -2.182 -6.773 -1.418
C15 -0.170 -5.102 -1.265
C16 -0.117 2.470 1.934
C17 0.501 2.682 4.713
C18 -1.491 0.865 3.822
H19 6.373 7.904 0.464
H20 7.657 6.258 -2.112
H21 5.556 8.837 -2.656
H22 5.023 3.358 1.797
H23 5.632 1.941 -1.134
H24 3.272 -1.432 -2.105
H25 -3.364 0.443 -1.338
H26 -6.991 -2.533 -1.609
H27 -1.904 -8.790 -1.468
H28 1.738 -5.830 -1.197
H29 -1.146 4.055 1.152
H30 2.266 1.871 5.343
H31 -0.082 4.367 5.704
H32 -3.445 1.307 4.202
H33 -1.031 -1.121 3.879

Bonds of each atom but hydrogen, with their lengths:
C1: C2 2.848, H19 2.061, H20 2.057, H21 2.050
C2: C1 2.848, O3 2.286, C4 2.875
O3: C2 2.286
C4: C2 2.875, C5 2.837, H22 2.068, H23 2.065
C5: C4 2.837, C6 2.536, C16 2.813
C6: C5 2.536, C7 2.778, H24 2.052
C7: C6 2.778, C8 2.643, C15 2.646
C8: C7 2.643, C9 2.619, H25 2.040
C9: C8 2.619, C10 2.620, H26 2.039
C10: C9 2.620, N11 2.771, C14 2.621
N11: C10 2.771, O12 2.311, O13 2.312
O12: N11 2.311
O13: N11 2.312
C14: C10 2.621, C15 2.620, H27 2.037
C15: C7 2.646, C14 2.620, H28 2.043
C16: C5 2.813, C17 2.855, C18 2.833, H29 2.045
C17: C16 2.855, C18 2.840, H30 2.042, H31 2.040
C18: C16 2.833, C17 2.840, H32 2.039, H33 2.039

Double bonds: C2=O3, C5=C6, N11=O12
Aromatic bonds: C7:C8, C7:C15, C8:C9, C9:C10, C10:C14, C14:C15

C5=C6 Z: C16 and C7 on the same side

SMILES: CC(=O)C/C(=C/c1ccc([N+](=O)[O-])cc1)C1CC1

atom x y z
C1 3.388 -5.249 -2.243
C2 2.953 -3.689 -0.298
C3 1.179 -1.581 -0.334
C4 -0.308 -1.078 -2.686
C5 0.936 -0.154 1.772
C6 -0.716 1.949 2.015
C7 -2.107 3.745 2.284
C8 -3.786 5.909 2.593
H9 4.733 -6.775 -2.079
H10 2.422 -5.041 -4.030
H11 3.971 -3.974 1.456
H12 -1.470 -2.711 -3.168
H13 -1.530 0.554 -2.441
H14 0.953 -0.729 -4.279
H15 2.068 -0.627 3.411
H16 -4.881 6.231 0.883
H17 -5.097 5.597 4.148
H18 -2.708 7.615 2.997

Bonds of each atom but hydrogen, with their lengths:
C1: C2 2.531, H9 2.041, H10 2.042
C2: C1 2.531, C3 2.755, H11 2.048
C3: C2 2.755, C4 2.828, C5 2.556
C4: C3 2.828, H12 2.061, H13 2.053, H14 2.061
C5: C3 2.556, C6 2.685, H15 2.047
C6: C5 2.685, C7 2.288
C7: C6 2.288, C8 2.756
C8: C7 2.756, H16 2.056, H17 2.058, H18 2.058

Double bonds: C1=C2, C3=C5
Triple bond: C6#C7

C3=C5 E: C2 and C6 on opposite sides

SMILES: C=C/C(C)=C/C#CC

atom x y z
C1 -6.068 -2.124 3.173
C2 -5.334 -0.147 2.310
C3 -4.383 2.217 1.241
C4 -1.670 1.983 0.263
C5 0.205 1.376 2.355
C6 2.902 1.072 1.394
N7 3.197 -1.028 -0.338
C8 3.233 -0.715 -2.889
C9 3.408 -3.119 -4.413
O10 3.110 1.357 -3.888
H11 -6.737 -3.854 3.936
H12 -5.629 2.801 -0.293
H13 -4.482 3.689 2.685
H14 -1.134 3.747 -0.658
H15 -1.605 0.516 -1.184
H16 0.185 2.888 3.763
H17 -0.381 -0.351 3.327
H18 4.189 0.797 2.978
H19 3.493 2.756 0.372
H20 3.207 -2.793 0.350
H21 4.778 -2.842 -5.915
H22 3.936 -4.754 -3.286
H23 1.577 -3.473 -5.285

Bonds of each atom but hydrogen, with their lengths:
C1: C2 2.279, H11 2.006
C2: C1 2.279, C3 2.763
C3: C2 2.763, C4 2.893, H12 2.061, H13 2.064
C4: C3 2.893, C5 2.874, H14 2.061, H15 2.062
C5: C4 2.874, C6 2.879, H16 2.066, H17 2.067
C6: C5 2.879, N7 2.738, H18 2.059, H19 2.057
N7: C6 2.738, C8 2.570, H20 1.894
C8: N7 2.570, C9 2.852, O10 2.304
C9: C8 2.852, H21 2.052, H22 2.055, H23 2.059
O10: C8 2.304

Double bond: C8=O10
Triple bond: C1#C2

SMILES: C#CCCCCNC(C)=O

atom x y z
N1 -2.723 -5.846 -6.164
C2 -1.483 -4.741 -4.745
C3 0.015 -3.298 -2.929
C4 -1.584 -1.260 -1.697
O5 0.027 0.022 0.019
C6 -1.105 1.927 1.313
C7 0.128 3.323 3.003
C8 2.830 2.936 3.629
F9 4.160 5.097 3.187
F10 3.096 2.431 6.141
H11 0.750 -4.574 -1.492
H12 1.615 -2.441 -3.898
H13 -2.308 0.050 -3.117
H14 -3.179 -2.099 -0.691
H15 -3.082 2.246 0.885
H16 -0.862 4.813 3.983
H17 3.711 1.413 2.572

Bonds of each atom but hydrogen, with their lengths:
N1: C2 2.185
C2: N1 2.185, C3 2.761
C3: C2 2.761, C4 2.868, H11 2.058, H12 2.058
C4: C3 2.868, O5 2.680, H13 2.063, H14 2.064
O5: C4 2.680, C6 2.566
C6: O5 2.566, C7 2.515, H15 2.048
C7: C6 2.515, C8 2.800, H16 2.040
C8: C7 2.800, F9 2.576, F10 2.576, H17 2.053
F9: C8 2.576
F10: C8 2.576

Double bond: C6=C7
Triple bond: N1#C2

C6=C7 Z: O5 and C8 on the same side

SMILES: N#CCCO/C=C\C(F)F

atom x y z
C1 2.081 -1.410 6.933
C2 2.992 -0.497 4.425
C3 1.546 -0.278 2.360
C4 2.638 0.641 -0.015
N5 1.682 1.012 -2.197
C6 -0.988 0.536 -2.814
C7 -2.740 2.247 -1.280
C8 -1.264 1.226 -5.602
C9 -1.666 -2.254 -2.500
H10 3.141 -3.072 7.535
H11 0.084 -1.893 6.868
H12 2.357 0.033 8.379
H13 4.974 0.018 4.283
H14 -0.427 -0.782 2.467
H15 4.648 1.083 0.139
H16 -2.706 1.824 0.729
H17 -2.188 4.216 -1.530
H18 -4.678 2.033 -1.948
H19 -0.017 0.052 -6.747
H20 -3.205 0.953 -6.237
H21 -0.736 3.193 -5.898
H22 -0.326 -3.420 -3.543
H23 -1.652 -2.862 -0.538
H24 -3.549 -2.599 -3.261

Bonds of each atom but hydrogen, with their lengths:
C1: C2 2.820, H10 2.061, H11 2.056, H12 2.061
C2: C1 2.820, C3 2.530, H13 2.053
C3: C2 2.530, C4 2.771, H14 2.039
C4: C3 2.771, N5 2.411, H15 2.064
N5: C4 2.411, C6 2.781
C6: N5 2.781, C7 2.890, C8 2.885, C9 2.888
C7: C6 2.890, H16 2.053, H17 2.060, H18 2.061
C8: C6 2.885, H19 2.060, H20 2.060, H21 2.058
C9: C6 2.888, H22 2.060, H23 2.054, H24 2.060

Double bonds: C2=C3, C4=N5

C2=C3 E: C1 and C4 on opposite sides
C4=N5 Z: C3 and C6 on the same side

SMILES: C/C=C/C=N\C(C)(C)C